Distorted molecules, calculated positions (Å) and forces (eV/Å, ±0.009). Atoms in the order of the SMILES, hydrogens last

C=CCC/C(=N/O)c1ccncc1

Energy above the relaxed shape: 9.548 eV

atom x y z Fx Fy Fz
C1 -0.304 0.487 -2.876 -10.425 -18.633 -7.124
C2 0.494 1.030 -2.359 19.286 16.067 15.882
C3 1.548 0.671 -1.197 2.785 -1.076 -5.770
C4 1.547 1.275 0.129 -13.272 10.617 -8.356
C5 0.166 1.097 0.719 -1.013 0.971 1.440
N6 -0.611 2.129 1.020 4.846 -0.212 -2.462
O7 -1.628 1.799 1.745 -1.506 -3.980 2.069
C8 -0.248 -0.345 0.938 -0.005 5.100 -0.714
C9 -1.400 -0.748 0.443 1.330 -7.439 1.456
C10 -1.617 -2.243 0.631 -5.104 3.985 -3.479
N11 -0.928 -3.050 1.294 4.293 -1.938 1.757
C12 0.323 -2.548 1.798 -3.329 0.862 0.233
C13 0.493 -1.158 1.657 6.146 -5.282 3.535
H14 -0.387 -0.741 -2.746 0.870 2.241 0.111
H15 -1.139 0.565 -3.219 -8.780 2.757 -4.975
H16 0.626 2.190 -2.228 -0.989 -1.530 -1.114
H17 1.692 -0.460 -1.134 0.063 1.379 -0.269
H18 2.461 1.262 -1.742 -1.146 -2.278 1.219
H19 2.159 0.933 0.613 11.681 -6.687 9.437
H20 1.775 2.461 0.057 -0.688 -2.612 0.216
H21 -2.264 2.450 1.739 -1.663 2.584 -0.235
H22 -2.098 -0.115 0.190 -3.619 2.809 -2.087
H23 -2.643 -2.611 0.083 2.493 0.534 1.601
H24 0.936 -3.167 2.527 -0.968 0.733 -1.411
H25 1.484 -0.966 2.182 -1.285 1.028 -0.959

C=C/C=C/COC=C

Energy above the relaxed shape: 1.615 eV

atom x y z Fx Fy Fz
C1 -1.867 3.035 1.632 -0.034 -3.865 -6.153
C2 -0.862 2.135 1.715 0.598 0.937 3.778
C3 -0.524 1.126 0.802 1.530 -3.837 -2.628
C4 0.502 0.150 1.000 -4.017 3.303 -3.417
C5 0.920 -0.848 -0.035 -5.097 -1.089 1.817
O6 0.037 -0.808 -1.184 0.394 1.645 1.748
C7 0.318 -1.705 -2.109 -2.074 -0.141 -0.939
C8 1.194 -2.662 -1.980 1.526 -3.085 -3.559
H9 -2.037 3.767 2.269 -0.809 3.058 2.940
H10 -2.492 2.996 0.601 1.338 0.291 2.629
H11 -0.240 2.104 2.720 -1.157 0.254 -2.059
H12 -1.116 1.014 -0.188 1.018 0.410 1.794
H13 1.053 0.226 1.847 1.698 -0.028 2.463
H14 1.886 -0.752 -0.297 3.348 0.230 -1.045
H15 0.714 -1.814 0.503 0.667 0.287 -0.804
H16 -0.445 -1.695 -2.932 1.144 0.211 0.723
H17 1.332 -3.338 -2.923 -0.410 1.213 1.980
H18 1.904 -2.852 -1.221 0.335 0.203 0.732